Reaction thermochemistry (computed, gas phase, 298.15 K, machine-learned potential, ±0.03 eV):

reaction,type,ΔH (eV),Gibbs energy of reaction (eV)
O=C(NF)NB(O)O + O (water) → NB(O)O + O=C(O)NF,hydrolysis of the C(=O)-N bond,0.452,0.360
O=C(NF)NB(O)O + O (water) → NF + O=C(O)NB(O)O,hydrolysis of the C(=O)-N bond,-0.063,-0.111
O=C(NF)NOc1ccccc1 + O (water) → NOc1ccccc1 + O=C(O)NF,hydrolysis of the C(=O)-N bond,0.056,-0.027
O=C(NF)NOc1ccccc1 + O[N+](=O)[O-] (nitric acid) → O=C(NF)NOc1ccc([N+](=O)[O-])cc1 + O (water),nitration of the aromatic ring with nitric acid,-1.285,-1.209
O=C(NF)NOc1ccccc1 + O (water) → NF + O=C(O)NOc1ccccc1,hydrolysis of the C(=O)-N bond,-0.083,-0.133
O=C(NF)NOc1ccccc1 + ClCl (chlorine) → O=C(NF)NOc1cccc(Cl)c1 + Cl (hydrogen chloride),chlorination of the aromatic ring,-1.235,-1.196
O=C(NF)Nc1ccc(C(F)(F)F)cc1 + ClCl (chlorine) → O=C(NF)Nc1ccc(C(F)(F)F)cc1Cl + Cl (hydrogen chloride),chlorination of the aromatic ring,-1.042,-1.025
O=C(NF)Nc1ccc(C(F)(F)F)cc1 + O (water) → Nc1ccc(C(F)(F)F)cc1 + O=C(O)NF,hydrolysis of the C(=O)-N bond,0.219,0.144
O=C(NF)Nc1ccc(C(F)(F)F)cc1 + ClCl (chlorine) → O=C(NF)Nc1ccc(C(F)(F)F)c(Cl)c1 + Cl (hydrogen chloride),chlorination of the aromatic ring,-1.118,-1.083
O=C(NF)Nc1ccc(C(F)(F)F)cc1 + O[N+](=O)[O-] (nitric acid) → O=C(NF)Nc1ccc(C(F)(F)F)c([N+](=O)[O-])c1 + O (water),nitration of the aromatic ring with nitric acid,-0.916,-0.839
O=C(NO)Nc1ccc(Cl)cc1 + ClCl (chlorine) → O=C(NO)Nc1ccc(Cl)cc1Cl + Cl (hydrogen chloride),chlorination of the aromatic ring,-1.279,-1.247
O=C(NO)Nc1ccc(Cl)cc1 + O (water) → NO (hydroxylamine) + O=C(O)Nc1ccc(Cl)cc1,hydrolysis of the C(=O)-N bond,0.078,0.009
O=C(NO)Nc1ccc(Cl)cc1 + O[N+](=O)[O-] (nitric acid) → O=C(NO)Nc1ccc(Cl)c([N+](=O)[O-])c1 + O (water),nitration of the aromatic ring with nitric acid,-1.009,-0.945
O=C(NO)Nc1ccc(Cl)cc1 + O[N+](=O)[O-] (nitric acid) → O=C(NO)Nc1ccc(Cl)cc1[N+](=O)[O-] + O (water),nitration of the aromatic ring with nitric acid,-1.246,-1.167
O=C(NOC(F)(F)F)NC(F)(F)F + O (water) → NC(F)(F)F + O=C(O)NOC(F)(F)F,hydrolysis of the C(=O)-N bond,-0.104,-0.168
O=C(NOC(F)(F)F)NC(F)(F)F + O (water) → NOC(F)(F)F + O=C(O)NC(F)(F)F,hydrolysis of the C(=O)-N bond,-0.087,-0.177
O=C(NS)Nc1ccco1 + O (water) → NS + O=C(O)Nc1ccco1,hydrolysis of the C(=O)-N bond,0.123,0.082
O=C(NS)Nc1ccco1 + O[N+](=O)[O-] (nitric acid) → O=C(NS)Nc1cc([N+](=O)[O-])co1 + O (water),nitration of the aromatic ring with nitric acid,-1.175,-1.105
O=C(NS)Nc1ccco1 + O[N+](=O)[O-] (nitric acid) → O=C(NS)Nc1occc1[N+](=O)[O-] + O (water),nitration of the aromatic ring with nitric acid,-1.233,-1.144
O=C(NS)Nc1ccco1 + ClCl (chlorine) → O=C(NS)Nc1ccc(Cl)o1 + Cl (hydrogen chloride),chlorination of the aromatic ring,-1.131,-1.107
O=C(N[SiH3])NC1CC1 + [H][H] (hydrogen) → CCCNC(=O)N[SiH3],opening of the three-membered ring with hydrogen,-1.556,-1.241
O=C(N[SiH3])NC1CC1 + O (water) → NC1CC1 (aminocyclopropane) + O=C(O)N[SiH3],hydrolysis of the C(=O)-N bond,0.187,0.131
O=C(N[SiH3])NC1CC1 + [H][H] (hydrogen) → CC(C)NC(=O)N[SiH3],opening of the three-membered ring with hydrogen,-1.677,-1.349
O=C(N[SiH3])NC1CC1 + ClCl (chlorine) → O=C(N[SiH3])NC1(Cl)CC1 + Cl (hydrogen chloride),chlorination of a saturated carbon,-1.309,-1.277
O=C(Nc1ccccc1)Nc1ccco1 + O[N+](=O)[O-] (nitric acid) → O=C(Nc1ccc([N+](=O)[O-])cc1)Nc1ccco1 + O (water),nitration of the aromatic ring with nitric acid,-1.368,-1.298
O=C(Nc1ccccc1)Nc1ccco1 + ClCl (chlorine) → O=C(Nc1ccc(Cl)cc1)Nc1ccco1 + Cl (hydrogen chloride),chlorination of the aromatic ring,-1.205,-1.174
O=C(Nc1ccccc1)Nc1ccco1 + O (water) → Nc1ccco1 (2-aminofuran) + O=C(O)Nc1ccccc1,hydrolysis of the C(=O)-N bond,0.037,-0.037
O=C(Nc1ccccc1)Nc1ccco1 + O[N+](=O)[O-] (nitric acid) → O=C(Nc1ccco1)Nc1ccccc1[N+](=O)[O-] + O (water),nitration of the aromatic ring with nitric acid,-1.342,-1.247
O=C(Nc1ccco1)Nc1ccco1 + O (water) → Nc1ccco1 (2-aminofuran) + O=C(O)Nc1ccco1,hydrolysis of the C(=O)-N bond,0.054,-0.018
O=C(Nc1ccco1)Nc1ccco1 + O[N+](=O)[O-] (nitric acid) → O=C(Nc1ccco1)Nc1ccc([N+](=O)[O-])o1 + O (water),nitration of the aromatic ring with nitric acid,-1.122,-1.042
O=C(Nc1ccco1)Nc1ccco1 + O[N+](=O)[O-] (nitric acid) → O=C(Nc1ccco1)Nc1cc([N+](=O)[O-])co1 + O (water),nitration of the aromatic ring with nitric acid,-1.132,-1.054
O=C(Nc1ccco1)Nc1ccco1 + ClCl (chlorine) → O=C(Nc1ccco1)Nc1cc(Cl)co1 + Cl (hydrogen chloride),chlorination of the aromatic ring,-1.087,-1.052
O=C(Nc1ccco1)Nc1cccs1 + O (water) → Nc1ccco1 (2-aminofuran) + O=C(O)Nc1cccs1,hydrolysis of the C(=O)-N bond,0.018,-0.053
O=C(Nc1ccco1)Nc1cccs1 + ClCl (chlorine) → O=C(Nc1ccco1)Nc1cc(Cl)cs1 + Cl (hydrogen chloride),chlorination of the aromatic ring,-1.188,-1.176
O=C(Nc1ccco1)Nc1cccs1 + O[N+](=O)[O-] (nitric acid) → O=C(Nc1ccco1)Nc1cc([N+](=O)[O-])cs1 + O (water),nitration of the aromatic ring with nitric acid,-1.307,-1.226
O=C(Nc1ccco1)Nc1cccs1 + O[N+](=O)[O-] (nitric acid) → O=C(Nc1ccco1)Nc1ccc([N+](=O)[O-])s1 + O (water),nitration of the aromatic ring with nitric acid,-1.230,-1.143
O=C(O)CNC(=O)NB(O)O → CNC(=O)NB(O)O + O=C=O (carbon dioxide),loss of carbon dioxide,-0.246,-0.733
O=C(O)CNC(=O)NB(O)O + C (methane) → CC(=O)O (acetic acid) + CNC(=O)NB(O)O,exchange of groups with methane,0.149,0.008
O=C(O)CNC(=O)NB(O)O + O (water) → NB(O)O + O=C(O)CNC(=O)O,hydrolysis of the C(=O)-N bond,0.232,0.119
O=C(O)CNC(=O)NB(O)O + CO (methanol) → COC(=O)CNC(=O)NB(O)O + O (water),esterification with methanol,-0.173,-0.110
O=C(O)CNC(=O)NC(F)F + C (methane) → CCNC(=O)NC(F)F + O=CO (formic acid),exchange of groups with methane,0.374,0.285
O=C(O)CNC(=O)NC(F)F + O (water) → NCC(=O)O (glycine) + O=C(O)NC(F)F,hydrolysis of the C(=O)-N bond,0.175,0.092
O=C(O)CNC(=O)NC(F)F → CNC(=O)NC(F)F + O=C=O (carbon dioxide),loss of carbon dioxide,-0.249,-0.736
O=C(O)CNC(=O)NC(F)F + ClCl (chlorine) → O=C(NC(F)F)NC(Cl)C(=O)O + Cl (hydrogen chloride),chlorination of a saturated carbon,-1.144,-1.112